Conformers, computed (isolated molecules, atoms numbered as in the SMILES, hydrogens last, ±0.1 kcal/mol)

C[C@@H](CCBr)Cc1ccccc1:

{"conformer": "1", "shape": "C1-C2-C3-C4 -179°; C2-C3-C4-Br5 59°; C1-C2-C6-C7 62°; C2-C6-C7-C8 74°", "energy_above_the_lowest_kcal_per_mol": 0.00}
{"conformer": "2", "shape": "C1-C2-C3-C4 -60°; C2-C3-C4-Br5 -63°; C1-C2-C6-C7 62°; C2-C6-C7-C8 69°", "energy_above_the_lowest_kcal_per_mol": 0.10}
{"conformer": "3", "shape": "C1-C2-C3-C4 -65°; C2-C3-C4-Br5 -178°; C1-C2-C6-C7 173°; C2-C6-C7-C8 105°", "energy_above_the_lowest_kcal_per_mol": 0.54}
{"conformer": "4", "shape": "C1-C2-C3-C4 -172°; C2-C3-C4-Br5 64°; C1-C2-C6-C7 -64°; C2-C6-C7-C8 85°", "energy_above_the_lowest_kcal_per_mol": 0.61}
{"conformer": "5", "shape": "C1-C2-C3-C4 -62°; C2-C3-C4-Br5 -175°; C1-C2-C6-C7 63°; C2-C6-C7-C8 72°", "energy_above_the_lowest_kcal_per_mol": 0.62}

NC(=O)[C@@H]1CC[C@H](C2CC2)C1:

{"conformer": "1", "shape": "H12-N1-C2-O3 -177°; N1-C2-C4-C5 -108°; C6-C7-C8-C9 86°", "energy_above_the_lowest_kcal_per_mol": 0.00}
{"conformer": "2", "shape": "H12-N1-C2-O3 1°; N1-C2-C4-C5 -146°; C6-C7-C8-C9 156°", "energy_above_the_lowest_kcal_per_mol": 0.04}
{"conformer": "3", "shape": "H12-N1-C2-O3 176°; N1-C2-C4-C5 -150°; C6-C7-C8-C9 157°", "energy_above_the_lowest_kcal_per_mol": 0.07}
{"conformer": "4", "shape": "H12-N1-C2-O3 -173°; N1-C2-C4-C5 -88°; C6-C7-C8-C9 -76°", "energy_above_the_lowest_kcal_per_mol": 0.60}